# Enthalpies of isomers of C9H10O4, computed (gas phase, 298.15 K, from a machine-learned potential, ±0.02 eV)

isomer: enthalpy above the lowest of these (eV)
O=CCC(O)(O)Oc1ccccc1: 0.000
O=C(CO)[C@H](O)Oc1ccccc1: 0.442
O=C[C@H](O)[C@H](O)Oc1ccccc1: 0.455
O=CC(O)(O)COc1ccccc1: 0.503
O=C(C[C@H]1CO1)[C@H](O)c1ccco1: 1.995